**Conformers, computed (gas phase, atoms numbered as in the SMILES, hydrogens last, ±0.4 kJ/mol)**

CO/C(CCF)=N\CSC:

{"conformer": "1", "shape": "C1-O2-C3-C4 -2°; O2-C3-C4-C5 180°; C3-C4-C5-F6 -179°; C3-N7-C8-S9 -86°; N7-C8-S9-C10 -67°", "relative_energy_kj_per_mol": 0.00}
{"conformer": "2", "shape": "C1-O2-C3-C4 -2°; O2-C3-C4-C5 -179°; C3-C4-C5-F6 179°; C3-N7-C8-S9 106°; N7-C8-S9-C10 -66°", "relative_energy_kj_per_mol": 2.13}
{"conformer": "3", "shape": "C1-O2-C3-C4 -1°; O2-C3-C4-C5 179°; C3-C4-C5-F6 -180°; C3-N7-C8-S9 -174°; N7-C8-S9-C10 -63°", "relative_energy_kj_per_mol": 3.27}
{"conformer": "4", "shape": "C1-O2-C3-C4 -2°; O2-C3-C4-C5 101°; C3-C4-C5-F6 -64°; C3-N7-C8-S9 -103°; N7-C8-S9-C10 68°", "relative_energy_kj_per_mol": 4.13}
{"conformer": "5", "shape": "C1-O2-C3-C4 4°; O2-C3-C4-C5 -101°; C3-C4-C5-F6 65°; C3-N7-C8-S9 -106°; N7-C8-S9-C10 66°", "relative_energy_kj_per_mol": 6.81}

C#Cc1ccn(Cc2ncccc2Cc2ccccc2)c1NN:

{"conformer": "1", "shape": "C5-N6-C7-C8 -78°; N6-C7-C8-N9 -60°; C12-C13-C14-C15 108°; C13-C14-C15-C16 131°; N6-C21-N22-N23 -97°; hydrogen bond N23-H···N9 2.25 Å", "relative_energy_kj_per_mol": 0.00}
{"conformer": "2", "shape": "C5-N6-C7-C8 -129°; N6-C7-C8-N9 -123°; C12-C13-C14-C15 -8°; C13-C14-C15-C16 -83°; N6-C21-N22-N23 66°; hydrogen bond N23-H···N9 2.26 Å", "relative_energy_kj_per_mol": 2.83}
{"conformer": "3", "shape": "C5-N6-C7-C8 126°; N6-C7-C8-N9 126°; C12-C13-C14-C15 111°; C13-C14-C15-C16 156°; N6-C21-N22-N23 -64°", "relative_energy_kj_per_mol": 4.45}
{"conformer": "4", "shape": "C5-N6-C7-C8 -124°; N6-C7-C8-N9 -114°; C12-C13-C14-C15 -111°; C13-C14-C15-C16 -156°; N6-C21-N22-N23 148°", "relative_energy_kj_per_mol": 6.82}
{"conformer": "5", "shape": "C5-N6-C7-C8 -110°; N6-C7-C8-N9 -97°; C12-C13-C14-C15 6°; C13-C14-C15-C16 -90°; N6-C21-N22-N23 -160°; hydrogen bond N22-H···N9 2.08 Å", "relative_energy_kj_per_mol": 9.43}

O=S(=O)(c1cnco1)[C@H]1CCCNC1:

{"conformer": "1", "shape": "O1-S2-C4-C5 1°; O1-S2-C9-C10 -51°; S2 on C9 equatorial", "relative_energy_kj_per_mol": 0.00}
{"conformer": "2", "shape": "O1-S2-C4-C5 -1°; O1-S2-C9-C10 -72°; S2 on C9 equatorial", "relative_energy_kj_per_mol": 0.06}
{"conformer": "3", "shape": "O1-S2-C4-C5 -139°; O1-S2-C9-C10 -176°; S2 on C9 equatorial", "relative_energy_kj_per_mol": 0.72}
{"conformer": "4", "shape": "O1-S2-C4-C5 -142°; O1-S2-C9-C10 -55°; S2 on C9 equatorial", "relative_energy_kj_per_mol": 2.07}
{"conformer": "5", "shape": "O1-S2-C4-C5 9°; O1-S2-C9-C10 176°", "relative_energy_kj_per_mol": 16.53}

NC(F)(F)c1c[nH]nn1:

{"conformer": "1", "shape": "H10-N1-C2-F3 84°; N1-C2-C5-C6 -145°", "relative_energy_kj_per_mol": 0.00}
{"conformer": "2", "shape": "H10-N1-C2-F3 -169°; N1-C2-C5-C6 -153°", "relative_energy_kj_per_mol": 11.18}

COCCC(=O)OCP(C)C:

{"conformer": "1", "shape": "C1-O2-C3-C4 173°; O2-C3-C4-C5 -65°; C3-C4-C5-O6 -50°; C4-C5-O7-C8 -179°; C5-O7-C8-P9 100°", "relative_energy_kj_per_mol": 0.00}
{"conformer": "2", "shape": "C1-O2-C3-C4 179°; O2-C3-C4-C5 60°; C3-C4-C5-O6 -139°; C4-C5-O7-C8 -179°; C5-O7-C8-P9 160°", "relative_energy_kj_per_mol": 7.04}
{"conformer": "3", "shape": "C1-O2-C3-C4 -175°; O2-C3-C4-C5 60°; C3-C4-C5-O6 -135°; C4-C5-O7-C8 179°; C5-O7-C8-P9 -102°", "relative_energy_kj_per_mol": 7.59}
{"conformer": "4", "shape": "C1-O2-C3-C4 173°; O2-C3-C4-C5 -69°; C3-C4-C5-O6 -35°; C4-C5-O7-C8 177°; C5-O7-C8-P9 177°", "relative_energy_kj_per_mol": 11.64}
{"conformer": "5", "shape": "C1-O2-C3-C4 -180°; O2-C3-C4-C5 179°; C3-C4-C5-O6 0°; C4-C5-O7-C8 179°; C5-O7-C8-P9 177°", "relative_energy_kj_per_mol": 12.26}

ClC[C@H]1C[C@H]1Cl:

{"conformer": "1", "shape": "Cl1-C2-C3-C4 -157°", "relative_energy_kj_per_mol": 0.00}
{"conformer": "2", "shape": "Cl1-C2-C3-C4 83°", "relative_energy_kj_per_mol": 0.61}